Distorted molecules: computed positions (pm) and forces (nN, ±0.014); atoms in the order of the SMILES, hydrogens last

COC[C@H]1CC[C@@H](CC#N)C1

Energy above the relaxed shape: 77 zJ

atom	x (pm)	y (pm)	z (pm)	Fx (nN)	Fy (nN)	Fz (nN)
C1	311.6	-78.6	-112.9	2.639	-0.375	1.396
O2	193.1	-49.3	-47.6	-1.543	-1.243	-0.672
C3	111.5	-166.3	-50.2	-1.264	1.217	4.300
C4	-21.0	-130.7	19.1	0.378	2.125	0.934
C5	-2.9	-67.5	164.3	0.703	-5.840	1.095
C6	-32.9	73.3	153.9	0.590	4.984	-1.643
C7	-143.1	79.5	49.7	-2.194	0.336	0.825
C8	-171.7	218.6	-6.4	0.046	0.813	2.800
C9	-277.4	220.4	-104.0	-3.334	-0.009	-2.820
N10	-365.8	220.4	-181.4	2.480	-0.030	2.092
C11	-99.1	-18.7	-56.1	-1.842	-2.410	-0.232
H12	370.0	-158.0	-57.4	-0.906	0.885	-0.988
H13	295.3	-109.3	-214.7	-0.092	-0.406	-0.851
H14	372.5	11.0	-111.9	0.143	0.226	-0.153
H15	161.4	-244.2	10.2	-0.077	0.096	-0.605
H16	86.9	-204.5	-146.4	0.476	-0.142	-1.952
H17	-80.3	-219.7	26.3	-0.461	-0.865	0.011
H18	-73.1	-118.9	237.4	1.093	0.837	-1.445
H19	98.8	-89.2	200.1	-0.477	0.245	-0.001
H20	52.4	128.3	107.7	-0.353	-0.583	0.687
H21	-58.3	126.9	245.8	-0.023	-0.449	0.006
H22	-236.4	46.9	100.3	0.536	-0.208	-0.680
H23	-198.6	288.9	76.7	0.076	-0.936	-0.997
H24	-82.6	259.9	-48.4	1.126	0.364	-0.826
H25	-32.3	30.7	-122.9	0.770	0.627	-1.047
H26	-186.4	-59.9	-114.4	1.510	0.740	0.767

C#CCC(=O)SCCC

Energy above the relaxed shape: 257 zJ

atom	x (pm)	y (pm)	z (pm)	Fx (nN)	Fy (nN)	Fz (nN)
C1	-53.7	87.9	386.7	7.242	5.113	-8.587
C2	21.0	141.5	298.6	-9.955	-6.801	13.061
C3	103.8	190.4	206.3	0.083	4.882	-9.985
C4	91.9	96.7	76.6	2.090	2.328	-0.010
O5	173.6	9.2	58.9	-1.942	0.440	0.020
S6	-25.5	159.1	-48.4	0.516	-0.843	2.626
C7	-10.1	21.8	-158.0	-3.918	-1.236	-2.678
C8	-77.8	-113.7	-118.4	3.181	0.535	-2.158
C9	-64.5	-223.7	-223.5	7.952	4.314	-1.770
H10	-116.2	51.4	458.1	-2.090	-1.275	2.316
H11	205.8	195.1	225.5	2.881	-0.166	1.213
H12	71.1	299.3	172.9	0.909	-3.192	0.898
H13	-59.2	59.0	-252.9	0.880	-0.667	1.330
H14	92.3	11.1	-178.1	2.229	-0.713	-0.458
H15	-178.0	-104.1	-101.7	-4.450	1.458	0.814
H16	-37.6	-148.9	-28.3	1.308	-0.562	2.165
H17	54.4	-235.4	-246.3	-4.188	-0.094	0.964
H18	-100.2	-314.8	-193.0	-1.656	-3.242	0.930
H19	-100.3	-188.8	-318.5	-1.068	-0.279	-0.691

O=C[C@H]1C=C1Cl

Energy above the relaxed shape: 176 zJ

atom	x (pm)	y (pm)	z (pm)	Fx (nN)	Fy (nN)	Fz (nN)
O1	99.7	48.0	219.2	3.331	1.602	7.188
C2	46.6	70.2	118.5	-0.477	-9.688	-3.218
C3	10.7	-46.8	33.5	-1.732	-1.980	-4.121
C4	-107.2	-10.8	-67.1	-3.143	-1.937	0.388
C5	11.2	-25.2	-118.1	-3.305	1.304	3.066
Cl6	98.2	-14.4	-254.2	2.202	-0.097	-2.532
H7	19.0	151.6	68.2	-1.505	7.373	-2.128
H8	20.4	-157.8	53.2	0.270	2.702	1.349
H9	-223.6	-20.2	-72.6	4.360	0.721	0.008

CO[C@H](O)[C@@H](O)CC#N

Energy above the relaxed shape: 399 zJ

atom	x (pm)	y (pm)	z (pm)	Fx (nN)	Fy (nN)	Fz (nN)
C1	-142.6	186.5	-126.4	-15.218	-7.493	-10.028
O2	-129.9	97.3	-30.0	1.521	-3.009	3.996
C3	-9.6	22.4	-40.5	2.276	1.081	1.739
O4	-3.0	-75.1	-142.6	2.281	5.160	-0.162
C5	-2.0	-43.5	99.3	4.927	-1.668	-1.566
O6	-94.3	-145.5	112.2	-6.266	3.146	-0.762
C7	135.9	-118.9	110.8	-5.901	-4.816	-0.770
C8	241.8	-34.5	112.9	10.432	6.600	-1.028
N9	340.9	31.3	110.7	-4.683	-2.611	0.279
H10	-151.6	115.4	-232.1	1.135	3.466	3.344
H11	-77.9	254.9	-143.0	7.358	7.530	-0.640
H12	-261.0	226.8	-139.3	5.319	-1.026	1.791
H13	79.1	96.3	-52.6	-2.191	-2.128	-0.206
H14	-64.6	-138.5	-119.2	-3.092	-3.537	1.066
H15	-4.6	33.3	174.5	-0.625	0.504	0.683
H16	-182.6	-91.7	97.2	3.356	-3.266	0.916
H17	139.0	-196.7	27.9	0.291	1.892	1.225
H18	143.1	-178.6	202.3	-0.916	0.178	0.124

C=CC[C@H]1C(=O)OC[C@@H]1c1ccc(Cl)cc1

Energy above the relaxed shape: 316 zJ

atom	x (pm)	y (pm)	z (pm)	Fx (nN)	Fy (nN)	Fz (nN)
C1	-48.5	93.8	-314.6	3.432	-7.754	-9.409
C2	-55.1	180.3	-223.7	-2.740	5.208	7.157
C3	39.0	187.5	-105.5	2.350	4.602	-6.360
C4	-20.8	160.4	18.7	-4.689	-2.885	6.786
C5	-134.7	252.7	66.8	-0.737	-5.726	-1.960
O6	-156.7	363.8	35.1	-0.179	2.739	0.297
O7	-227.5	172.7	128.7	-0.676	-0.350	2.378
C8	-182.9	27.7	159.2	0.822	5.820	-5.875
C9	-85.0	17.2	39.6	4.163	-1.209	2.771
C10	23.3	-95.9	63.5	-3.678	2.922	-1.644
C11	104.2	-89.6	174.9	1.133	-3.215	-0.687
C12	192.5	-200.6	193.7	0.537	3.128	1.896
C13	204.4	-297.9	99.4	-3.211	-1.868	-2.960
Cl14	309.8	-431.4	117.3	0.888	-0.369	0.454
C15	112.8	-306.6	-13.0	2.165	-0.253	-0.797
C16	23.6	-200.7	-31.8	3.668	-1.032	3.770
H17	46.1	25.5	-329.2	-2.960	1.983	0.986
H18	-115.7	85.4	-403.9	0.627	0.378	1.952
H19	-146.8	242.6	-214.9	1.253	-0.312	-0.258
H20	122.3	121.4	-129.1	0.367	0.226	0.473
H21	73.6	297.7	-102.6	-0.097	-2.607	-0.055
H22	48.6	170.8	98.0	2.007	0.054	1.375
H23	-273.8	-29.8	148.8	0.195	-0.333	0.625
H24	-131.1	31.3	250.8	0.225	-0.548	2.015
H25	-136.2	-6.6	-47.8	-1.746	-0.716	-2.317
H26	101.9	-9.7	248.4	-0.158	-0.208	-0.368
H27	256.7	-198.2	282.7	-0.310	-0.455	-0.834
H28	128.2	-390.4	-91.9	-0.699	2.488	2.675
H29	-36.2	-199.0	-116.3	-1.951	0.289	-2.084

NC[C@H](c1ccccc1)c1ccncc1

Energy above the relaxed shape: 1154 zJ

atom	x (pm)	y (pm)	z (pm)	Fx (nN)	Fy (nN)	Fz (nN)
N1	260.8	-18.5	-167.1	-0.107	-3.188	4.518
C2	128.2	-93.6	-131.2	8.330	-10.396	-4.477
C3	27.5	-7.6	-98.7	-8.421	9.725	5.122
C4	54.3	78.3	39.5	2.012	-2.303	-4.168
C5	40.6	10.9	157.7	-0.503	-4.214	3.248
C6	86.6	58.5	283.0	2.397	8.543	-9.276
C7	149.5	191.7	273.8	-7.230	-6.298	-18.306
C8	162.3	277.4	146.3	-9.694	-26.264	3.986
C9	124.3	197.4	32.8	0.361	7.829	-0.734
C10	-117.7	-59.1	-83.1	21.614	-5.875	-2.384
C11	-132.7	-186.3	-92.4	-7.530	-11.639	1.418
C12	-268.4	-232.9	-72.9	-2.336	-4.508	-0.102
N13	-382.4	-159.3	-55.8	5.386	1.865	-0.651
C14	-344.6	-26.2	-61.1	-6.340	-3.230	-0.131
C15	-214.7	11.2	-74.5	-16.673	21.257	1.056
H16	325.8	-100.6	-179.5	-1.019	1.869	-0.465
H17	295.7	13.2	-69.9	-1.127	-0.266	-2.987
H18	101.1	-157.1	-230.9	0.804	2.549	3.244
H19	149.6	-186.5	-55.3	-0.921	3.832	-1.960
H20	13.1	67.4	-177.9	0.903	0.108	0.224
H21	3.8	-96.5	155.2	0.094	2.408	-0.110
H22	65.6	22.4	373.8	-0.714	-2.873	4.901
H23	179.0	224.4	351.4	6.227	7.499	16.317
H24	202.0	357.4	148.4	8.111	16.535	-0.043
H25	136.7	262.9	-61.0	-0.552	-2.964	1.327
H26	-66.3	-269.1	-98.1	1.610	0.137	-0.384
H27	-297.9	-346.7	-72.5	1.978	3.412	-0.123
H28	-439.9	34.5	-63.2	2.955	0.206	0.311
H29	-207.1	129.2	-84.2	0.385	-3.755	0.629